Distorted molecules, computed positions (Å), displacements from the relaxed shape (Å), forces (eV/Å, ±0.009) and work on the way back, half of force times distance (eV). Atoms in the order of the SMILES, hydrogens last

**N/C=N\Cc1cccs1**

atom  x (Å)   y (Å)   z (Å)   dx (Å)  dy (Å)  dz (Å)  Fx (eV/Å)  Fy (eV/Å)  Fz (eV/Å)  work (eV)
N1    1.822   -1.202  0.737   0.025   -0.005  0.011   -1.726     -0.213     -1.212     0.028
C2    2.332   0.027   0.503   -0.042  -0.005  0.005   1.424      -0.458     0.684      0.027
N3    2.046   0.858   -0.383  -0.006  -0.038  -0.001  -0.566     1.661      -1.076     0.029
C4    0.922   0.579   -1.249  -0.002  0.019   -0.004  -0.099     -0.786     -0.047     0.007
C5    -0.395  0.461   -0.546  -0.001  -0.015  -0.020  -0.004     0.363      0.385      0.007
C6    -1.377  -0.463  -0.701  0.012   -0.013  -0.008  -1.031     0.141      0.282      0.008
C7    -2.530  -0.188  0.146   -0.017  0.031   -0.004  0.069      -2.139     -1.229     0.031
C8    -2.372  0.872   0.938   -0.028  -0.005  -0.006  0.883      0.994      0.255      0.016
S9    -0.830  1.614   0.661   -0.002  -0.016  -0.011  -0.196     0.162      0.187      0.002
H10   2.049   -1.601  1.602   0.011   0.042   0.010   0.187      -0.558     1.055      0.005
H11   0.847   -1.307  0.447   0.014   0.002   -0.009  0.483      -0.263     0.295      -0.002
H12   3.204   0.229   1.095   -0.027  -0.016  -0.035  0.360      0.237      0.407      0.014
H13   0.851   1.334   -2.021  -0.016  0.007   -0.005  0.132      0.209      -0.074     0.000
H14   1.081   -0.387  -1.740  -0.008  0.011   0.010   0.008      -0.022     -0.249     0.001
H15   -1.341  -1.277  -1.416  -0.023  -0.014  -0.013  0.050      0.084      0.106      0.002
H16   -3.382  -0.874  0.158   0.014   -0.034  -0.011  0.231      0.481      0.054      0.007
H17   -3.028  1.268   1.683   -0.007  -0.009  0.004   -0.205     0.106      0.177      -0.001

Sum of the work: 0.182 eV. Energy above the relaxed shape: 0.181 eV

**COCCC(=O)/C=C/S(C)(=O)=O**

atom  x (Å)   y (Å)   z (Å)   dx (Å)  dy (Å)  dz (Å)  Fx (eV/Å)  Fy (eV/Å)  Fz (eV/Å)  work (eV)
C1    1.728   1.250   -2.150  0.000   0.000   0.000   -0.017     0.010      0.014      0.000
O2    1.259   0.913   -0.862  0.000   0.000   0.000   0.026      -0.005     -0.015     0.000
C3    2.321   0.835   0.067   0.000   0.000   0.000   -0.050     0.013      0.083      0.000
C4    1.748   0.432   1.410   0.000   0.000   0.000   -0.223     0.826      0.007      0.000
C5    1.197   -0.979  1.365   0.000   0.000   0.000   -10.290    13.406     -0.233     0.000
O6    1.857   -1.819  1.380   -0.090  0.115   -0.002  11.567     -14.653    0.256      1.363
C7    -0.269  -1.211  1.277   0.000   0.000   0.000   -1.042     0.492      -0.068     0.000
C8    -1.130  -0.295  0.835   0.000   0.000   0.000   -0.056     -0.141     0.006      0.000
S9    -2.849  -0.657  0.743   0.000   0.000   0.000   0.071      0.036      0.005      0.000
C10   -3.151  -0.704  -0.994  0.000   0.000   0.000   -0.034     0.015      -0.014     0.000
O11   -3.070  -1.970  1.271   0.000   0.000   0.000   -0.020     -0.018     -0.007     0.000
O12   -3.543  0.474   1.284   0.000   0.000   0.000   -0.036     -0.002     0.001      0.000
H13   0.865   1.301   -2.808  0.000   0.000   0.000   0.004      0.000      -0.001     0.000
H14   2.232   2.221   -2.141  0.000   0.000   0.000   -0.003     -0.008     -0.007     0.000
H15   2.424   0.494   -2.523  0.000   0.000   0.000   0.006      -0.002     -0.008     0.000
H16   3.057   0.092   -0.261  0.000   0.000   0.000   0.016      -0.001     -0.021     0.000
H17   2.822   1.805   0.147   0.000   0.000   0.000   0.018      -0.016     -0.031     0.000
H18   2.553   0.428   2.144   0.000   0.000   0.000   -0.015     -0.024     0.015      0.000
H19   0.994   1.152   1.723   0.000   0.000   0.000   0.068      0.097      -0.002     0.000
H20   -0.613  -2.204  1.539   0.000   0.000   0.000   0.001      -0.015     0.011      0.000
H21   -0.847  0.700   0.520   0.000   0.000   0.000   -0.001     0.010      0.009      0.000
H22   -4.220  -0.874  -1.105  0.000   0.000   0.000   0.005      0.000      -0.009     0.000
H23   -2.874  0.252   -1.429  0.000   0.000   0.000   -0.002     -0.007     0.009      0.000
H24   -2.584  -1.521  -1.432  0.000   0.000   0.000   0.005      -0.010     0.000      0.000

Sum of the work: 1.363 eV. Energy above the relaxed shape: 1.153 eV

**O=CC(=O)B(O)O**

atom  x (Å)   y (Å)   z (Å)   dx (Å)  dy (Å)  dz (Å)  Fx (eV/Å)  Fy (eV/Å)  Fz (eV/Å)  work (eV)
O1    2.133   -0.574  -0.915  -0.029  0.025   -0.028  0.818      -1.788     -1.617     0.012
C2    1.870   0.281   -0.158  0.026   -0.013  -0.013  -0.971     2.309      2.061      0.041
C3    0.408   0.583   0.276   0.004   0.009   0.017   0.799      -1.619     -1.099     0.015
O4    0.196   1.613   0.845   -0.009  -0.005  -0.021  -0.143     1.637      0.962      0.014
B5    -0.846  -0.369  -0.056  0.020   0.002   0.000   -1.026     2.191      1.173      0.008
O6    -2.055  0.135   0.321   0.015   0.028   -0.007  0.081      0.029      0.118      -0.001
O7    -0.751  -1.525  -0.625  -0.033  0.046   0.021   -0.464     -3.242     -1.417     0.082
H8    2.603   1.003   0.306   0.038   -0.007  0.020   -0.224     -0.426     -0.307     0.006
H9    -1.956  0.974   0.786   0.017   0.006   0.038   0.034      -0.050     -0.120     0.002
H10   -1.584  -2.044  -0.744  -0.029  -0.014  0.011   1.096      0.959      0.246      0.021

Sum of the work: 0.200 eV. Energy above the relaxed shape: 0.195 eV